## Calculated enthalpies of isomers (gas phase, 298.15 K)

### C10H11N5O (±1.1 kJ/mol)

| isomer | ΔH relative to the lowest isomer listed (kJ/mol) |
| --- | --- |
| Cc1nnc2c(NN)cccc2c1/C=N\O | 3 |
| Cc1nnc2c(NN)cccc2c1/C=N/O | 0 |

### C5H11O2P (±1.5 kJ/mol)

| isomer | ΔH relative to the lowest isomer listed (kJ/mol) |
| --- | --- |
| CC(C)C[P@H]C(=O)O | 38 |
| CP(C)CC(=O)CO | 74 |
| CP(C)C(=O)CCO | 91 |
| CP(C)CCC(=O)O | 0 |

### C8H11NS2 (±2 kJ/mol)

| isomer | ΔH relative to the lowest isomer listed (kJ/mol) |
| --- | --- |
| CSCSCc1ccncc1 | 42 |
| NCSSCc1ccccc1 | 0 |

### C6H16OS2Si (±1.9 kJ/mol)

| isomer | ΔH relative to the lowest isomer listed (kJ/mol) |
| --- | --- |
| C[Si](C)(C)CSSCCO | 0 |
| C[S@](=O)CSC[Si](C)(C)C | 76 |

### C6H9ClO3 (±0.8 kJ/mol)

| isomer | ΔH relative to the lowest isomer listed (kJ/mol) |
| --- | --- |
| COC(=O)[C@H]1CO[C@H](Cl)C1 | 0 |
| COC(=O)[C@H]1CO[C@@H](Cl)C1 | 2 |

### C8H12NO2P (±2 kJ/mol)

| isomer | ΔH relative to the lowest isomer listed (kJ/mol) |
| --- | --- |
| C=C[C@H](OC(=O)CC#N)P(C)C | 0 |
| CC(=O)Cc1cc(P(C)C)no1 | 60 |

### C9H17P (±0.8 kJ/mol)

| isomer | ΔH relative to the lowest isomer listed (kJ/mol) |
| --- | --- |
| C=C(/C=C/C(C)C)P(C)C | 0 |
| C=C(/C=C\C(C)C)P(C)C | 10 |

### C11H8N4O (±1.1 kJ/mol)

| isomer | ΔH relative to the lowest isomer listed (kJ/mol) |
| --- | --- |
| C(=N/c1noc2ccccc12)/n1cccn1 | 22 |
| C(=N\c1noc2ccccc12)/n1cccn1 | 0 |